Isomers (computed, isolated molecules, 298.15 K)

C2H4Cl2 (±0.9 kJ/mol)

isomer: ΔH relative to the lowest isomer listed (kJ/mol)
CC(Cl)Cl: 0.0
ClCCCl: 0.3

C9H5N3S (±2 kJ/mol)

c1cc2c(cn1)ncc1ncsc12: 0.0
c1cc2c(cn1)ncc1csnc12: 26.8
c1ccc2c(c1)ncc1nnsc12: 63.7
N#Cc1ccnc(-c2cccs2)n1: 72.7
N#Cc1nccc(-c2cccs2)n1: 78.0
c1cc2nc3cscc3nc2cn1: 90.7
c1cc2ccc3cnsc3c2nn1: 95.9
C(#Cc1nncs1)c1cccnc1: 267.3

C4H9BO3S (±1.7 kJ/mol)

CCC(=O)SCB(O)O: 0.0
C[S@@](=O)/C=C\CB(O)O: 146.9

C7H18N3P (±0.9 kJ/mol)

C[C@@H]1NC[C@@H]([C@@H](N)P(C)C)N1: 0.0
C[C@@H]1NC[C@H]([C@@H](N)P(C)C)N1: 2.9
C[C@@H]1NC[C@@H]([C@H](N)P(C)C)N1: 5.1
C[C@@H]1NC[C@H]([C@H](N)P(C)C)N1: 6.3

C8H16FN2O4PS2Si (±1.2 kJ/mol)

C[P@@](NS(=O)(=O)c1nc(F)oc1O)[C@@H](S)[Si](C)(C)C: 0.0
C[P@@](NS(=O)(=O)c1nc(F)oc1O)[C@H](S)[Si](C)(C)C: 1.4

C6H12N2 (±0.8 kJ/mol)

C=CC/C=N/CCN: 0.0
C=CC/C=N\CCN: 13.0

C9H14O (±0.8 kJ/mol)

C=CC[C@@H]1CC[C@@H](C=O)C1: 0.0
C=CC[C@@H]1CC[C@H](C=O)C1: 0.3

C15H25N3 (±3 kJ/mol)

C[C@@H]([C@H]1CCCCC[C@@H]2CCN[C@@H]21)n1cccn1: 0.0
C#C[C@@]1(NC)C[C@H]2[C@@H]3CCCC[C@@H]3CN[C@]21CN: 170.5